## Computed bond lengths and angles (isolated molecules, atoms numbered as in the SMILES, hydrogens last)

### CCc1c[nH]c2cc(C(F)(F)F)ccc12

bond,length (Å)
C1-C2,1.528
C2-C3,1.494
C3:C4,1.367
C4:N5,1.379
N5:C6,1.370
C6:C7,1.393
C7:C8,1.383
C8-C9,1.497
C9-F10,1.340
C9-F11,1.343
C9-F12,1.338
C8:C13,1.407
C13:C14,1.380
C14:C15,1.402
C15:C3,1.436
C15:C6,1.412
C1-H16,1.089
C1-H17,1.089
C1-H18,1.089
C2-H19,1.091
C2-H20,1.092
C4-H21,1.077
N5-H22,1.001
C7-H23,1.080
C13-H24,1.080
C14-H25,1.081

angle,value (degrees)
C1-C2-C3,112.7
C2-C3-C4,127.2
C2-C3-C15,126.7
C4-C3-C15,106.0
C3-C4-N5,110.2
C4-N5-C6,108.9
N5-C6-C7,130.0
N5-C6-C15,107.4
C7-C6-C15,122.5
C6-C7-C8,116.9
C7-C8-C9,119.8
C7-C8-C13,121.9
C9-C8-C13,118.3
C8-C9-F10,112.0

### CCc1c[nH]c2cc(C)ccc12

bond,length (Å)
C1-C2,1.528
C2-C3,1.494
C3:C4,1.367
C4:N5,1.381
N5:C6,1.372
C6:C7,1.397
C7:C8,1.385
C8-C9,1.504
C8:C10,1.412
C10:C11,1.382
C11:C12,1.402
C12:C3,1.438
C12:C6,1.409
C1-H13,1.090
C1-H14,1.089
C1-H15,1.090
C2-H16,1.093
C2-H17,1.091
C4-H18,1.077
N5-H19,1.001
C7-H20,1.083
C9-H21,1.090
C9-H22,1.089
C9-H23,1.091
C10-H24,1.083
C11-H25,1.082

angle,value (degrees)
C1-C2-C3,112.6
C2-C3-C4,127.4
C2-C3-C12,126.5
C4-C3-C12,106.1
C3-C4-N5,110.0
C4-N5-C6,109.0
N5-C6-C7,130.2
N5-C6-C12,107.3
C7-C6-C12,122.5
C6-C7-C8,118.3
C7-C8-C9,120.8
C7-C8-C10,119.7
C9-C8-C10,119.5
C8-C10-C11,122.0

### CCc1c[nH]c2cc(Cl)ccc12

bond,length (Å)
C1-C2,1.528
C2-C3,1.494
C3:C4,1.366
C4:N5,1.381
N5:C6,1.370
C6:C7,1.395
C7:C8,1.381
C8-Cl9,1.735
C8:C10,1.403
C10:C11,1.383
C11:C12,1.401
C12:C3,1.438
C12:C6,1.411
C1-H13,1.089
C1-H14,1.089
C1-H15,1.089
C2-H16,1.091
C2-H17,1.093
C4-H18,1.077
N5-H19,1.001
C7-H20,1.080
C10-H21,1.079
C11-H22,1.082

angle,value (degrees)
C1-C2-C3,112.7
C2-C3-C4,127.5
C2-C3-C12,126.4
C4-C3-C12,106.1
C3-C4-N5,110.1
C4-N5-C6,109.0
N5-C6-C7,130.0
N5-C6-C12,107.4
C7-C6-C12,122.6
C6-C7-C8,116.4
C7-C8-Cl9,118.8
C7-C8-C10,122.7
Cl9-C8-C10,118.4
C8-C10-C11,120.0

### CCc1c[nH]c2cc(N(C)C)ccc12

bond,length (Å)
C1-C2,1.528
C2-C3,1.494
C3:C4,1.366
C4:N5,1.383
N5:C6,1.371
C6:C7,1.399
C7:C8,1.390
C8-N9,1.412
N9-C10,1.446
N9-C11,1.455
C8:C12,1.419
C12:C13,1.378
C13:C14,1.403
C14:C3,1.438
C14:C6,1.406
C1-H15,1.090
C1-H16,1.089
C1-H17,1.089
C2-H18,1.093
C2-H19,1.091
C4-H20,1.077
N5-H21,1.001
C7-H22,1.080
C10-H23,1.088
C10-H24,1.088
C10-H25,1.100
C11-H26,1.099
C11-H27,1.089
C11-H28,1.085
C12-H29,1.080
C13-H30,1.082

angle,value (degrees)
C1-C2-C3,112.6
C2-C3-C4,127.3
C2-C3-C14,126.5
C4-C3-C14,106.1
C3-C4-N5,109.9
C4-N5-C6,109.1
N5-C6-C7,129.6
N5-C6-C14,107.3
C7-C6-C14,123.1
C6-C7-C8,117.9
C7-C8-N9,122.2
C7-C8-C12,119.5
N9-C8-C12,118.3
C8-N9-C10,115.9

### CCc1ccc2c(C(C)(C)C)c[nH]c2c1

bond,length (Å)
C1-C2,1.528
C2-C3,1.505
C3:C4,1.411
C4:C5,1.382
C5:C6,1.405
C6:C7,1.445
C7-C8,1.508
C8-C9,1.527
C8-C10,1.532
C8-C11,1.532
C7:C12,1.369
C12:N13,1.379
N13:C14,1.371
C14:C15,1.396
C15:C3,1.385
C14:C6,1.411
C1-H16,1.090
C1-H17,1.090
C1-H18,1.089
C2-H19,1.092
C2-H20,1.091
C4-H21,1.083
C5-H22,1.081
C9-H23,1.091
C9-H24,1.091
C9-H25,1.090
C10-H26,1.089
C10-H27,1.090
C10-H28,1.091
C11-H29,1.089
C11-H30,1.090
C11-H31,1.092
C12-H32,1.076
N13-H33,1.001
C15-H34,1.083

angle,value (degrees)
C1-C2-C3,112.1
C2-C3-C4,119.8
C2-C3-C15,120.8
C4-C3-C15,119.4
C3-C4-C5,122.1
C4-C5-C6,119.3
C5-C6-C7,134.9
C5-C6-C14,117.8
C7-C6-C14,107.3
C6-C7-C8,127.5
C6-C7-C12,105.9
C8-C7-C12,126.6
C7-C8-C9,110.5
C7-C8-C10,109.9

### CCc1ccc2c(C3CC3)c[nH]c2c1

bond,length (Å)
C1-C2,1.528
C2-C3,1.505
C3:C4,1.412
C4:C5,1.382
C5:C6,1.401
C6:C7,1.438
C7-C8,1.476
C8-C9,1.502
C9-C10,1.503
C7:C11,1.368
C11:N12,1.380
N12:C13,1.373
C13:C14,1.396
C14:C3,1.386
C13:C6,1.408
C10-C8,1.508
C1-H15,1.090
C1-H16,1.090
C1-H17,1.090
C2-H18,1.091
C2-H19,1.092
C4-H20,1.083
C5-H21,1.082
C8-H22,1.083
C9-H23,1.079
C9-H24,1.079
C10-H25,1.080
C10-H26,1.079
C11-H27,1.076
N12-H28,1.001
C14-H29,1.083

angle,value (degrees)
C1-C2-C3,112.3
C2-C3-C4,119.6
C2-C3-C14,120.6
C4-C3-C14,119.8
C3-C4-C5,122.0
C4-C5-C6,118.8
C5-C6-C7,133.7
C5-C6-C13,118.9
C7-C6-C13,107.5
C6-C7-C8,126.1
C6-C7-C11,106.2
C8-C7-C11,127.7
C7-C8-C9,120.2
C7-C8-C10,119.5